Computed reaction thermochemistry (gas phase, 298.15 K, ±0.8 kcal/mol):

reaction	ΔH (kcal/mol)	ΔG (kcal/mol)
c1ccc2c(C3CCC3)c[nH]c2c1 + hydrogen, [H][H] → CCCCc1c[nH]c2ccccc12	-34.1	-26.9
c1ccc2c(C3CCC3)c[nH]c2c1 + chlorine, ClCl → Clc1cccc2c(C3CCC3)c[nH]c12 + hydrogen chloride, Cl	-30.7	-30.2
c1ccc2c(C3CCC3)c[nH]c2c1 + chlorine, ClCl → ClC1(c2c[nH]c3ccccc23)CCC1 + hydrogen chloride, Cl	-32.8	-31.7
c1ccc2c(C3CCC3)c[nH]c2c1 + chlorine, ClCl → ClC1CC(c2c[nH]c3ccccc23)C1 + hydrogen chloride, Cl	-32.4	-31.4
c1ccc2c(C3CCC3)c[nH]c2c1 + nitric acid, O[N+](=O)[O-] → O=[N+]([O-])c1cccc2[nH]cc(C3CCC3)c12 + water, O	-29.2	-27.3
c1ccc2c(C3CCC3)c[nH]c2c1 + nitric acid, O[N+](=O)[O-] → O=[N+]([O-])c1ccc2c(C3CCC3)c[nH]c2c1 + water, O	-32.5	-31.0
c1ccc2c(C3CCC3)c[nH]c2c1 + chlorine, ClCl → Clc1[nH]c2ccccc2c1C1CCC1 + hydrogen chloride, Cl	-28.3	-27.8
c1ccc2c(C3CCC3)c[nH]c2c1 + hydrogen, [H][H] → CCC(C)c1c[nH]c2ccccc12	-35.1	-27.6